# Enthalpies of isomers (calculated, isolated molecules, 298.15 K)

## C8H14N2O (±0.5 kcal/mol)

| isomer | ΔH relative to the lowest isomer listed (kcal/mol) |
| --- | --- |
| CCOC(C)(C)n1cccn1 | 15.5 |
| CC(C)(C)c1cn(CO)cn1 | 0.0 |

## C6H7NO5 (±0.2 kcal/mol)

| isomer | ΔH relative to the lowest isomer listed (kcal/mol) |
| --- | --- |
| O=C(/C=C\[C@@H](O)[C@H]1CO1)[N+](=O)[O-] | 2.0 |
| O=C(/C=C\[C@@H](O)[C@@H]1CO1)[N+](=O)[O-] | 1.4 |
| O=C(/C=C/[C@@H](O)[C@H]1CO1)[N+](=O)[O-] | 0.6 |
| O=C(/C=C/[C@@H](O)[C@@H]1CO1)[N+](=O)[O-] | 0.0 |

## C4H4F3NO2 (±0.2 kcal/mol)

| isomer | ΔH relative to the lowest isomer listed (kcal/mol) |
| --- | --- |
| O=[N+]([O-])C/C=C\C(F)(F)F | 1.9 |
| O=[N+]([O-])C/C=C/C(F)(F)F | 0.0 |

## C12H13F3O2 (±0.7 kcal/mol)

| isomer | ΔH relative to the lowest isomer listed (kcal/mol) |
| --- | --- |
| C/C=C(/C)c1cc(O)cc(C(F)(F)F)c1OC | 35.4 |
| CC(C)COC(=O)c1cccc(C(F)(F)F)c1 | 2.3 |
| COC(=O)c1cccc([C@@H](C)CC(F)(F)F)c1 | 1.5 |
| CC(C)(C)c1cc(C(F)(F)F)ccc1C(=O)O | 0.0 |